Computed proton affinities (isolated molecules, 298.15 K, ±1.9 kJ/mol)

O=C=CO:

ion formed	atom	proton affinity (kJ/mol)
O=C=C[OH2+]	O	707
OC=C=[OH+]	O	669

O=C=COC(F)(F)F:

ion formed	atom	proton affinity (kJ/mol)
O=C=C[OH+]C(F)(F)F	O	647
[OH+]=C=COC(F)(F)F	O	622

O=C=Cc1ccc(C(F)(F)F)cc1:

ion formed	atom	proton affinity (kJ/mol)
[OH+]=C=Cc1ccc(C(F)(F)F)cc1	O	658

O=C=Cc1ccc(F)cc1:

ion formed	atom	proton affinity (kJ/mol)
[OH+]=C=Cc1ccc(F)cc1	O	677

O=C=Cc1ccc([N+](=O)[O-])cc1:

ion formed	atom	proton affinity (kJ/mol)
O=[N+]([O-])c1ccc(C=C=[OH+])cc1	O	644

CP(C)C=CB(O)O:

ion formed	atom	proton affinity (kJ/mol)
C[PH+](C)C=CB(O)O	P	958

CS(=O)(=O)C=CB(O)O:

ion formed	atom	proton affinity (kJ/mol)
CS(=O)(=[OH+])C=CB(O)O	O	823

CS(=O)C=CB(O)O:

ion formed	atom	proton affinity (kJ/mol)
CS(=[OH+])C=CB(O)O	O	882
CS(=O)C=CB(O)[OH2+]	O	784

NCC=CB(O)O:

ion formed	atom	proton affinity (kJ/mol)
[NH3+]CC=CB(O)O	N	936
NCC=CB(O)[OH2+]	O	771

O=[N+]([O-])c1ccc(C=CB(O)O)cc1:

ion formed	atom	proton affinity (kJ/mol)
O=[N+]([O-])c1ccc(C=CB(O)[OH2+])cc1	O	760

OB(O)C=CF:

ion formed	atom	proton affinity (kJ/mol)
OB([OH2+])C=CF	O	764